Bonds broken and formed (computed, gas phase, 298.15 K, bond dissociation enthalpies in kJ/mol, from a machine-learned potential, ±2 kJ/mol)

CS(=O)(=O)c1cc(Cl)nc(S)n1 + chlorine (ClCl) -> O=S(=O)(CCl)c1cc(Cl)nc(S)n1 + hydrogen chloride (Cl)
Broken: C-H in CS(=O)(=O)c1cc(Cl)nc(S)n1 438.8, Cl-Cl in chlorine (ClCl) 242.0
Formed: C-Cl in O=S(=O)(CCl)c1cc(Cl)nc(S)n1 344.6, H-Cl in hydrogen chloride (Cl) 431.1
ΔH = 680.8 - 775.7 = -94.9 kJ/mol